## Vibrations, calculated (gas phase, harmonic)

### C[C@@H](CS(C)(=O)=O)c1ccc(C(=O)CC(N)=O)nn1, C11H15N3O4S

Frequencies (harmonic, cm-1): 13, 21, 34, 37, 47, 68, 89, 100, 134, 184, 195, 202, 226, 246, 264, 288, 298, 323, 338, 370, 380, 396, 453, 462, 479, 490, 504, 521, 571, 573, 622, 626, 662, 708, 718, 773, 783, 802, 844, 870, 887, 906, 941, 955, 970, 984, 1019, 1024, 1036, 1066, 1094, 1114, 1134, 1141, 1163, 1178, 1202, 1203, 1245, 1256, 1284, 1332, 1350, 1354, 1375, 1378, 1389, 1412, 1427, 1431, 1448, 1457, 1462, 1466, 1501, 1514, 1597, 1620, 1623, 1744, 1769, 3044, 3045, 3063, 3065, 3083, 3124, 3128, 3136, 3144, 3168, 3180, 3207, 3223, 3562, 3710
Zero-point energy: 694.1 kJ/mol
Entropy at 298.15 K (vibrations below 60 cm^-1 counted as 60): 601.9 J/(mol K)
Rotational constants (GHz): 0.768, 0.144, 0.140

### N=C(CC(F)(F)F)OCBr, C4H5BrF3NO

Frequencies (harmonic, cm-1): 18, 44, 62, 107, 143, 259, 295, 344, 375, 444, 530, 541, 557, 626, 656, 740, 840, 860, 894, 951, 976, 1057, 1136, 1142, 1192, 1274, 1285, 1306, 1320, 1361, 1407, 1469, 1497, 1738, 3099, 3101, 3172, 3206, 3509
Zero-point energy: 260.4 kJ/mol
Entropy at 298.15 K (vibrations below 60 cm^-1 counted as 60): 430.0 J/(mol K)
Rotational constants (GHz): 2.930, 0.337, 0.326